Calculated reaction enthalpies from bond strengths (isolated molecules, 298.15 K, bond dissociation enthalpies in kJ/mol, ±3 kJ/mol)

COC(=O)c1cccc(C(=O)NCO)c1 + methane (C) → dimethyl ether (COC) + O=Cc1cccc(C(=O)NCO)c1: ΔH 130.0 kJ/mol
  broken: O-C in COC(=O)c1cccc(C(=O)NCO)c1 423.6, C-H in methane (C) 438.0
  formed: O-C in dimethyl ether (COC) 349.5, C-H in O=Cc1cccc(C(=O)NCO)c1 382.1

CC(=O)NC1CC(=O)N(S(C)(=O)=O)C1 + water (O) → CC(=O)NO + CS(=O)(=O)N1CCCC1=O: ΔH 184.6 kJ/mol
  broken: N-C in CC(=O)NC1CC(=O)N(S(C)(=O)=O)C1 395.1, O-H in water (O) 496.4
  formed: N-O in CC(=O)NO 294.1, C-H in CS(=O)(=O)N1CCCC1=O 412.8